Deprotonation enthalpies (calculated, isolated molecules, 298.15 K, ±2 kJ/mol):

COCCc1cccc(C(=O)O)c1

| ion formed | atom | deprotonation enthalpy (kJ/mol) |
| --- | --- | --- |
| COCCc1cccc(C(=O)[O-])c1 | O | 1420 |

COCCc1cccc(CO)c1

| ion formed | atom | deprotonation enthalpy (kJ/mol) |
| --- | --- | --- |
| COCCc1cccc(C[O-])c1 | O | 1540 |